Reaction energies, calculated (gas phase, 298.15 K, from a machine-learned potential, ±0.04 eV):

| reaction | heat of reaction (eV) | ΔG (eV) |
| --- | --- | --- |
| COc1ccc(C(=CCCO)C2CC2)cc1 + ClCl ⇌ COc1ccc(C(=CCCO)C2CC2)cc1Cl + Cl | -1.214 | -1.188 |
| COc1ccc(C(=CCCO)C2CC2)cc1 + ClCl ⇌ COc1ccc(C(=CC(Cl)CO)C2CC2)cc1 + Cl | -1.393 | -1.367 |
| COc1ccc(C(=CCCO)C2CC2)cc1 + Cl ⇌ COc1ccc(C(Cl)(CCCO)C2CC2)cc1 | -0.499 | -0.025 |
| COc1ccc(C(=CCCO)C2CC2)cc1 + C ⇌ C=C(c1ccc(OC)cc1)C1CC1 + CCCO | 0.215 | 0.102 |
| COc1ccc(C(=CCCO)C2CC2)cc1 + C=CC=C ⇌ COc1ccc(C2(C3CC3)CC=CCC2CCO)cc1 | -1.445 | -0.753 |
| COc1ccc(C(=CCCO)C2CC2)cc1 + ClCl ⇌ COc1ccc(C(=CCCO)C2CC2)c(Cl)c1 + Cl | -1.279 | -1.247 |
| COc1ccc(C(=CCCO)C2CC2)cc1 + O[N+](=O)[O-] ⇌ COc1ccc(C(=CCCO)C2CC2)c([N+](=O)[O-])c1 + O | -1.279 | -1.187 |
| COc1ccc(C(=CCCO)C2CC2)cc1 + [H][H] ⇌ COc1ccc(C(CCCO)C2CC2)cc1 | -1.115 | -0.765 |